Geometry and vibrations, calculated (isolated molecules, Å, at the energy minimum):

CC(=O)c1csc(C(C)C)n1, C8H11NOS:

22
CC(=O)c1csc(C(C)C)n1 C8H11NOS
H -2.00 -2.37 -0.20
C -1.90 1.72 0.32
H -3.38 -2.34 -1.33
H 1.71 -0.21 2.49
H 2.08 -0.52 -1.25
H 2.30 1.21 -1.55
C 2.49 0.41 -0.84
C 0.38 0.88 0.37
C 2.15 -0.43 1.51
S -0.40 2.38 0.77
H -1.76 -1.78 -1.82
H 3.57 0.29 -0.73
H 2.27 1.63 0.91
N -0.43 -0.04 -0.07
C 1.86 0.70 0.52
H -2.83 2.26 0.37
C -2.84 -0.44 -0.56
C -2.48 -1.83 -1.01
H 3.22 -0.56 1.63
O -3.98 -0.02 -0.58
H 1.72 -1.36 1.14
C -1.73 0.43 -0.10

Vibrational wavenumbers, cm⁻¹: 17, 58, 105, 117, 129, 185, 223, 231, 269, 288, 346, 354, 439, 482, 515, 574, 622, 633, 697, 732, 796, 863, 896, 927, 938, 978, 988, 1046, 1076, 1108, 1128, 1138, 1214, 1244, 1342, 1351, 1396, 1398, 1401, 1419, 1466, 1475, 1493, 1498, 1508, 1510, 1526, 1540, 1749, 3040, 3041, 3044, 3053, 3119, 3121, 3125, 3125, 3129, 3169, 3266
Zero-point energy: 111.0 kcal/mol
Entropy at 298.15 K (vibrations below 60 cm^-1 counted as 60): 450.3 J/(mol K)
Rotational constants (GHz): 1.576, 0.638, 0.504

CC(=O)c1csc(C)n1, C6H7NOS:

16
CC(=O)c1csc(C)n1 C6H7NOS
H 0.30 2.87 -0.47
N 0.26 -0.44 0.05
C 1.55 -0.37 -0.09
C 2.47 -1.54 0.01
H 3.01 -1.69 -0.93
C -2.61 -0.26 0.28
H 3.21 -1.39 0.80
C 0.55 1.83 -0.33
S 2.14 1.24 -0.39
O -2.28 2.08 -0.10
C -1.79 0.98 0.02
C -0.32 0.80 -0.09
H 1.89 -2.42 0.23
H -2.45 -0.98 -0.52
H -2.27 -0.74 1.20
H -3.65 0.02 0.35

Vibrational wavenumbers, cm⁻¹: 4, 59, 122, 147, 162, 257, 312, 346, 479, 490, 568, 571, 624, 673, 685, 800, 868, 925, 989, 1006, 1045, 1057, 1092, 1204, 1249, 1348, 1397, 1413, 1466, 1476, 1487, 1490, 1532, 1552, 1749, 3054, 3056, 3123, 3128, 3158, 3171, 3268
Zero-point energy: 75.2 kcal/mol
Entropy at 298.15 K (vibrations below 60 cm^-1 counted as 60): 402.7 J/(mol K)
Rotational constants (GHz): 2.871, 0.970, 0.732

CC(=O)c1csc(C2CC2)n1, C8H9NOS:

20
CC(=O)c1csc(C2CC2)n1 C8H9NOS
H -2.63 -2.36 1.42
H -0.92 -3.07 -0.26
H -0.06 2.88 -0.47
C 0.69 2.91 0.32
H 3.50 -0.24 -0.67
C 2.44 -0.39 -0.50
C -2.35 -1.39 -0.56
H 1.07 3.92 0.45
H 0.20 2.57 1.23
N 0.23 0.09 -0.02
C 0.17 -1.20 -0.21
C -1.05 -2.01 -0.10
C 1.51 0.55 -0.19
H -3.06 -2.04 -1.05
H -2.28 -0.38 -0.95
C 1.83 1.99 -0.03
O 2.97 2.39 -0.19
S 1.70 -1.92 -0.59
H -1.86 -0.70 1.48
C -2.10 -1.58 0.90

Vibrational wavenumbers, cm⁻¹: 37, 63, 110, 121, 128, 200, 217, 340, 346, 364, 473, 511, 569, 620, 622, 689, 731, 789, 805, 831, 862, 904, 914, 928, 988, 1045, 1060, 1082, 1091, 1103, 1123, 1142, 1212, 1227, 1244, 1355, 1396, 1421, 1464, 1466, 1475, 1507, 1530, 1541, 1749, 3054, 3125, 3151, 3154, 3170, 3189, 3244, 3256, 3268
Zero-point energy: 97.2 kcal/mol
Entropy at 298.15 K (vibrations below 60 cm^-1 counted as 60): 431.1 J/(mol K)
Rotational constants (GHz): 1.616, 0.677, 0.497

CC(=O)c1csc(CN)n1, C6H8N2OS:

18
CC(=O)c1csc(CN)n1 C6H8N2OS
C 0.86 -1.08 0.31
H -2.08 3.08 -0.93
H 1.44 -1.89 2.19
O 0.02 2.60 -2.23
C -0.35 1.90 -1.31
H -1.35 2.33 0.52
C 0.44 0.71 -0.91
N 0.03 -0.09 0.13
H -2.27 1.34 -0.58
S 2.21 -1.08 -0.78
N -0.60 -2.20 1.99
C -1.60 2.19 -0.53
C 1.60 0.33 -1.52
H 1.00 -3.09 1.00
C 0.72 -2.11 1.40
H -1.27 -2.47 1.28
H -0.89 -1.29 2.30
H 2.09 0.82 -2.35

Vibrational wavenumbers, cm⁻¹: 10, 57, 122, 129, 140, 207, 223, 283, 346, 374, 477, 494, 562, 574, 622, 683, 770, 801, 864, 897, 917, 942, 989, 1045, 1078, 1104, 1159, 1200, 1244, 1348, 1382, 1397, 1405, 1467, 1476, 1485, 1530, 1542, 1679, 1750, 3049, 3054, 3092, 3125, 3170, 3266, 3507, 3584
Zero-point energy: 86.7 kcal/mol
Entropy at 298.15 K (vibrations below 60 cm^-1 counted as 60): 425.2 J/(mol K)
Rotational constants (GHz): 1.842, 0.815, 0.572

CC(=O)c1csc(Cc2ccccc2)n1, C12H11NOS:

26
CC(=O)c1csc(Cc2ccccc2)n1 C12H11NOS
H -1.31 -1.72 -2.41
H -2.39 3.10 -2.42
H 3.67 0.23 0.36
H 1.25 -0.23 4.39
C 0.25 -0.43 0.47
C 2.64 -0.01 0.53
H -2.38 1.84 -4.55
O 4.02 -0.32 3.01
H -1.80 -0.28 0.90
C -2.16 2.05 -2.42
C -1.84 -0.02 -3.61
C -1.86 1.40 -1.23
H -1.83 -0.58 -4.54
H 2.72 -1.01 5.05
C -1.18 -0.64 0.08
C 2.05 -0.95 4.20
H 1.56 -1.91 4.02
H -1.86 1.96 -0.30
S 1.45 0.07 -0.68
H -1.36 -1.72 -0.01
C 2.82 -0.53 2.99
C -1.55 0.04 -1.21
C 2.07 -0.39 1.72
C -1.55 -0.66 -2.41
N 0.71 -0.62 1.67
C -2.14 1.34 -3.62

Vibrational wavenumbers, cm⁻¹: 7, 28, 52, 61, 127, 135, 139, 217, 240, 280, 328, 350, 409, 463, 490, 504, 564, 574, 609, 628, 640, 682, 689, 712, 773, 799, 843, 860, 870, 922, 929, 935, 989, 989, 1008, 1019, 1045, 1050, 1089, 1100, 1170, 1177, 1200, 1206, 1233, 1246, 1320, 1334, 1360, 1364, 1397, 1466, 1475, 1478, 1489, 1518, 1534, 1535, 1634, 1655, 1749, 3049, 3054, 3100, 3125, 3170, 3172, 3173, 3188, 3198, 3209, 3265
Zero-point energy: 126.4 kcal/mol
Entropy at 298.15 K (vibrations below 60 cm^-1 counted as 60): 490.9 J/(mol K)
Rotational constants (GHz): 1.717, 0.250, 0.238

CC(=O)c1csc(Cl)n1, C5H4ClNOS:

13
CC(=O)c1csc(Cl)n1 C5H4ClNOS
O -0.14 1.50 -1.81
S 0.24 1.13 2.67
N 0.06 -0.77 0.95
C -0.10 0.44 -1.23
H 0.73 -1.47 -1.69
C -0.16 -0.89 -1.92
C 0.11 1.55 1.02
C 0.17 -0.53 2.21
Cl 0.24 -1.75 3.41
C 0.02 0.42 0.26
H -0.24 -0.73 -2.99
H 0.10 2.57 0.67
H -1.01 -1.46 -1.55

Vibrational wavenumbers, cm⁻¹: 57, 130, 139, 143, 246, 279, 342, 404, 493, 533, 566, 608, 679, 691, 799, 855, 917, 987, 1046, 1067, 1097, 1243, 1345, 1399, 1465, 1476, 1480, 1534, 1754, 3055, 3126, 3173, 3264
Zero-point energy: 52.0 kcal/mol
Entropy at 298.15 K (vibrations below 60 cm^-1 counted as 60): 391.3 J/(mol K)
Rotational constants (GHz): 2.424, 0.745, 0.572